Computed bond lengths and angles of C[C@H]1CCN(C(=O)CC=O)[C@H](P(C)C)[C@@]1(CO)OC(F)(F)F (gas phase, atoms numbered as in the SMILES, hydrogens last):

bond	length (Å)
C1-C2	1.524
C2-C3	1.527
C3-C4	1.520
C4-N5	1.454
N5-C6	1.361
C6=O7	1.223
C6-C8	1.518
C8-C9	1.510
C9=O10	1.206
N5-C11	1.455
C11-P12	1.901
P12-C13	1.835
P12-C14	1.837
C11-C15	1.540
C15-C16	1.527
C16-O17	1.412
C15-O18	1.469
O18-C19	1.329
C19-F20	1.331
C19-F21	1.355
C19-F22	1.325
C15-C2	1.539

angle	value (degrees)
C1-C2-C3	110.5
C1-C2-C15	113.8
C3-C2-C15	109.7
C2-C3-C4	111.8
C3-C4-N5	110.8
C4-N5-C6	125.0
C4-N5-C11	116.0
C6-N5-C11	118.5
N5-C6-O7	122.5
N5-C6-C8	117.6
O7-C6-C8	119.9
C6-C8-C9	110.0
C8-C9-O10	122.6
N5-C11-P12	110.6